Conformers (computed, isolated molecules, atoms numbered as in the SMILES, hydrogens last, ±0.1 kcal/mol):

**C=C(CO/C=C/CC#N)C(=O)O**

conformer: shape, ΔE (kcal/mol)
1: C1-C2-C3-O4 0°; C2-C3-O4-C5 180°; C3-O4-C5-C6 0°; C5-C6-C7-C8 1°; C1-C2-C10-O11 -180°, 0.00
2: C1-C2-C3-O4 -1°; C2-C3-O4-C5 179°; C3-O4-C5-C6 1°; C5-C6-C7-C8 120°; C1-C2-C10-O11 179°, 0.44
3: C1-C2-C3-O4 7°; C2-C3-O4-C5 81°; C3-O4-C5-C6 -4°; C5-C6-C7-C8 1°; C1-C2-C10-O11 -178°, 0.90
4: C1-C2-C3-O4 5°; C2-C3-O4-C5 81°; C3-O4-C5-C6 -4°; C5-C6-C7-C8 118°; C1-C2-C10-O11 -178°, 1.01
5: C1-C2-C3-O4 0°; C2-C3-O4-C5 179°; C3-O4-C5-C6 1°; C5-C6-C7-C8 120°; C1-C2-C10-O11 0°, 1.28

**C=C(CO/C=C/CC#N)C(=O)OC**

1: C1-C2-C3-O4 -1°; C2-C3-O4-C5 179°; C3-O4-C5-C6 1°; C5-C6-C7-C8 119°; C1-C2-C10-O11 179°, 0.00
2: C1-C2-C3-O4 7°; C2-C3-O4-C5 82°; C3-O4-C5-C6 -5°; C5-C6-C7-C8 2°; C1-C2-C10-O11 -178°, 0.47
3: C1-C2-C3-O4 6°; C2-C3-O4-C5 81°; C3-O4-C5-C6 -4°; C5-C6-C7-C8 119°; C1-C2-C10-O11 -177°, 0.53
4: C1-C2-C3-O4 7°; C2-C3-O4-C5 82°; C3-O4-C5-C6 -6°; C5-C6-C7-C8 -117°; C1-C2-C10-O11 -178°, 0.92
5: C1-C2-C3-O4 108°; C2-C3-O4-C5 176°; C3-O4-C5-C6 1°; C5-C6-C7-C8 -121°; C1-C2-C10-O11 166°, 1.12

**C=C(CO/C=C\CC#N)C(=O)OC**

1: C1-C2-C3-O4 6°; C2-C3-O4-C5 81°; C3-O4-C5-C6 -168°; C5-C6-C7-C8 78°; C1-C2-C10-O11 179°, 0.00
2: C1-C2-C3-O4 121°; C2-C3-O4-C5 -59°; C3-O4-C5-C6 136°; C5-C6-C7-C8 -116°; C1-C2-C10-O11 172°, 0.15
3: C1-C2-C3-O4 2°; C2-C3-O4-C5 -178°; C3-O4-C5-C6 177°; C5-C6-C7-C8 -117°; C1-C2-C10-O11 180°, 1.04
4: C1-C2-C3-O4 104°; C2-C3-O4-C5 94°; C3-O4-C5-C6 -161°; C5-C6-C7-C8 112°; C1-C2-C10-O11 166°, 1.21
5: C1-C2-C3-O4 115°; C2-C3-O4-C5 160°; C3-O4-C5-C6 -149°; C5-C6-C7-C8 105°; C1-C2-C10-O11 -9°, 1.23

**C=C(CO/C=C\CC#N)[C@@H]1CO1**

1: C1-C2-C3-O4 -127°; C2-C3-O4-C5 68°; C3-O4-C5-C6 -157°; C5-C6-C7-C8 107°; C1-C2-C10-C11 68°, 0.00
2: C1-C2-C3-O4 -121°; C2-C3-O4-C5 -161°; C3-O4-C5-C6 177°; C5-C6-C7-C8 -67°; C1-C2-C10-C11 72°, 1.47
3: C1-C2-C3-O4 124°; C2-C3-O4-C5 -67°; C3-O4-C5-C6 174°; C5-C6-C7-C8 -124°; C1-C2-C10-C11 71°, 1.80
4: C1-C2-C3-O4 121°; C2-C3-O4-C5 -71°; C3-O4-C5-C6 174°; C5-C6-C7-C8 121°; C1-C2-C10-C11 68°, 1.85
5: C1-C2-C3-O4 123°; C2-C3-O4-C5 178°; C3-O4-C5-C6 -156°; C5-C6-C7-C8 59°; C1-C2-C10-C11 72°, 2.12

**C=C(CO/C=C/CC#N)CC(=O)O**

1: C1-C2-C3-O4 129°; C2-C3-O4-C5 102°; C3-O4-C5-C6 9°; C5-C6-C7-C8 118°; C1-C2-C10-C11 119°; hydrogen bond O13-H···N9 2.30 Å, 0.00
2: C1-C2-C3-O4 137°; C2-C3-O4-C5 -55°; C3-O4-C5-C6 165°; C5-C6-C7-C8 109°; C1-C2-C10-C11 -81°; hydrogen bond O13-H···N9 2.20 Å, 0.49
3: C1-C2-C3-O4 129°; C2-C3-O4-C5 177°; C3-O4-C5-C6 1°; C5-C6-C7-C8 0°; C1-C2-C10-C11 117°, 0.58
4: C1-C2-C3-O4 7°; C2-C3-O4-C5 -177°; C3-O4-C5-C6 0°; C5-C6-C7-C8 2°; C1-C2-C10-C11 116°, 1.69
5: C1-C2-C3-O4 -7°; C2-C3-O4-C5 178°; C3-O4-C5-C6 1°; C5-C6-C7-C8 119°; C1-C2-C10-C11 -115°, 2.06

**C=C(CO/C=C\CC#N)CC(C)=O**

1: C1-C2-C3-O4 132°; C2-C3-O4-C5 -68°; C3-O4-C5-C6 168°; C5-C6-C7-C8 -70°; C1-C2-C10-C11 118°, 0.00
2: C1-C2-C3-O4 141°; C2-C3-O4-C5 133°; C3-O4-C5-C6 -177°; C5-C6-C7-C8 68°; C1-C2-C10-C11 126°, 0.64
3: C1-C2-C3-O4 134°; C2-C3-O4-C5 155°; C3-O4-C5-C6 -177°; C5-C6-C7-C8 64°; C1-C2-C10-C11 122°, 0.74
4: C1-C2-C3-O4 136°; C2-C3-O4-C5 163°; C3-O4-C5-C6 159°; C5-C6-C7-C8 -129°; C1-C2-C10-C11 124°, 3.22